Calculated positions (Å), relaxed positions (Å), forces (meV/Å, ±9) and work on the way back, half of force times distance (meV), a distorted molecule. Atoms in the order of the SMILES, hydrogens last

CC(=O)N[C@@H]1CC[C@H]([S@](C)=O)C1

Positions:
C1 1.999 -1.022 2.764
C2 1.022 -0.150 2.650
O3 0.150 0.223 3.486
N4 0.647 0.320 1.313
C5 -0.491 1.169 0.929
C6 -1.647 0.295 0.700
C7 -1.454 -0.330 -0.646
C8 -0.601 0.753 -1.490
S9 0.820 0.094 -2.364
C10 -0.088 -1.092 -3.292
O11 1.536 -0.730 -1.305
C12 -0.257 1.814 -0.450
H13 2.530 -1.385 1.797
H14 2.743 -0.536 3.401
H15 1.773 -1.801 3.371
H16 1.244 -0.117 0.582
H17 -0.445 1.904 1.772
H18 -2.566 1.060 0.582
H19 -1.862 -0.410 1.542
H20 -0.838 -1.206 -0.478
H21 -2.277 -0.674 -1.136
H22 -1.239 1.218 -2.208
H23 0.650 -1.635 -3.843
H24 -0.589 -1.759 -2.747
H25 -0.693 -0.574 -4.001
H26 0.824 2.038 -0.614
H27 -0.737 2.757 -0.496

Relaxed positions:
C1 2.036 -1.050 2.800
C2 0.865 -0.126 2.578
O3 0.136 0.232 3.491
N4 0.699 0.304 1.302
C5 -0.418 1.156 0.950
C6 -1.693 0.346 0.712
C7 -1.437 -0.312 -0.647
C8 -0.655 0.747 -1.449
S9 0.796 0.079 -2.309
C10 -0.046 -1.141 -3.315
O11 1.578 -0.691 -1.295
C12 -0.178 1.798 -0.417
H13 2.475 -1.402 1.869
H14 2.793 -0.517 3.371
H15 1.704 -1.897 3.395
H16 1.235 -0.119 0.554
H17 -0.541 1.888 1.745
H18 -2.546 1.026 0.653
H19 -1.876 -0.367 1.513
H20 -0.808 -1.193 -0.504
H21 -2.348 -0.621 -1.154
H22 -1.253 1.208 -2.236
H23 0.720 -1.656 -3.889
H24 -0.565 -1.844 -2.668
H25 -0.738 -0.635 -3.986
H26 0.861 2.097 -0.558
H27 -0.795 2.692 -0.506

Forces:
C1 8139 -2913 -1376
C2 -11831 7337 -3466
O3 2607 -995 188
N4 3755 -2233 423
C5 2973 460 1551
C6 -4415 1753 732
C7 3720 507 220
C8 -2061 -279 1284
S9 245 -885 2053
C10 2118 1972 -2469
O11 10 682 -990
C12 3042 -870 462
H13 -1100 768 1646
H14 547 119 -244
H15 -1142 -2620 1448
H16 -922 756 290
H17 -1174 -438 -812
H18 1482 -1714 519
H19 189 654 -818
H20 455 -205 -215
H21 -2473 -485 -1246
H22 -444 84 -923
H23 572 -318 -452
H24 -2104 -2249 2524
H25 -648 349 -467
H26 -559 131 593
H27 -979 631 -453

Work:
C1 167
C2 1142
O3 -22
N4 113
C5 122
C6 151
C7 36
C8 83
S9 60
C10 25
O11 9
C12 135
H13 83
H14 18
H15 183
H16 -1
H17 71
H18 62
H19 25
H20 8
H21 86
H22 16
H23 34
H24 170
H25 0
H26 10
H27 10

Sum of the work: 2794 meV. Energy above the relaxed shape: 2717 meV